**Conformers (calculated, isolated molecules, atoms numbered as in the SMILES, hydrogens last, from a machine-learned potential, ±0.1 kcal/mol)**

**CC(=O)[C@H]1CC[C@@H](CC#N)C1**

{"conformer": "1", "shape": "C1-C2-C4-C5 84°; C6-C7-C8-C9 -59°", "delta_e_kcal_per_mol": 0.00}
{"conformer": "2", "shape": "C1-C2-C4-C5 77°; C6-C7-C8-C9 -60°", "delta_e_kcal_per_mol": 0.30}
{"conformer": "3", "shape": "C1-C2-C4-C5 167°; C6-C7-C8-C9 178°", "delta_e_kcal_per_mol": 0.68}

**CSCC(=O)NC[C@H]1CO1**

{"conformer": "1", "shape": "C1-S2-C3-C4 -63°; S2-C3-C4-O5 148°; C3-C4-N6-C7 173°; C4-N6-C7-C8 -75°; N6-C7-C8-C9 -138°", "delta_e_kcal_per_mol": 0.00}
{"conformer": "2", "shape": "C1-S2-C3-C4 -70°; S2-C3-C4-O5 160°; C3-C4-N6-C7 -176°; C4-N6-C7-C8 123°; N6-C7-C8-C9 -28°", "delta_e_kcal_per_mol": 0.56}
{"conformer": "3", "shape": "C1-S2-C3-C4 70°; S2-C3-C4-O5 -158°; C3-C4-N6-C7 173°; C4-N6-C7-C8 -86°; N6-C7-C8-C9 -144°", "delta_e_kcal_per_mol": 0.77}
{"conformer": "4", "shape": "C1-S2-C3-C4 69°; S2-C3-C4-O5 -155°; C3-C4-N6-C7 179°; C4-N6-C7-C8 -85°; N6-C7-C8-C9 95°", "delta_e_kcal_per_mol": 1.17}
{"conformer": "5", "shape": "C1-S2-C3-C4 68°; S2-C3-C4-O5 -151°; C3-C4-N6-C7 -180°; C4-N6-C7-C8 83°; N6-C7-C8-C9 93°", "delta_e_kcal_per_mol": 1.60}

**COC[C@H](CC=O)OC(C)=O**

{"conformer": "1", "shape": "C1-O2-C3-C4 175°; O2-C3-C4-C5 49°; C3-C4-C5-C6 170°; C4-C5-C6-O7 -9°; C3-C4-O8-C9 -83°", "delta_e_kcal_per_mol": 0.00}
{"conformer": "2", "shape": "C1-O2-C3-C4 -175°; O2-C3-C4-C5 -60°; C3-C4-C5-C6 172°; C4-C5-C6-O7 -6°; C3-C4-O8-C9 -88°", "delta_e_kcal_per_mol": 0.04}
{"conformer": "3", "shape": "C1-O2-C3-C4 179°; O2-C3-C4-C5 -173°; C3-C4-C5-C6 74°; C4-C5-C6-O7 -1°; C3-C4-O8-C9 -157°", "delta_e_kcal_per_mol": 0.81}
{"conformer": "4", "shape": "C1-O2-C3-C4 177°; O2-C3-C4-C5 -64°; C3-C4-C5-C6 68°; C4-C5-C6-O7 -141°; C3-C4-O8-C9 -83°", "delta_e_kcal_per_mol": 1.00}
{"conformer": "5", "shape": "C1-O2-C3-C4 179°; O2-C3-C4-C5 -56°; C3-C4-C5-C6 -59°; C4-C5-C6-O7 2°; C3-C4-O8-C9 -159°", "delta_e_kcal_per_mol": 1.05}

**CC(C)CC#CC(C)(C)C**

{"conformer": "1", "shape": "C1-C2-C4-C5 -63°", "delta_e_kcal_per_mol": 0.00}
{"conformer": "2", "shape": "C1-C2-C4-C5 62°", "delta_e_kcal_per_mol": 0.00}

**C=CCCOC(=S)CN**

{"conformer": "1", "shape": "C1-C2-C3-C4 123°; C2-C3-C4-O5 -55°; C3-C4-O5-C6 -82°; C4-O5-C6-S7 -5°; O5-C6-C8-N9 -77°", "delta_e_kcal_per_mol": 0.00}
{"conformer": "2", "shape": "C1-C2-C3-C4 -122°; C2-C3-C4-O5 64°; C3-C4-O5-C6 -174°; C4-O5-C6-S7 -2°; O5-C6-C8-N9 -58°", "delta_e_kcal_per_mol": 0.01}
{"conformer": "3", "shape": "C1-C2-C3-C4 -119°; C2-C3-C4-O5 -63°; C3-C4-O5-C6 -178°; C4-O5-C6-S7 0°; O5-C6-C8-N9 -50°", "delta_e_kcal_per_mol": 0.45}
{"conformer": "4", "shape": "C1-C2-C3-C4 -119°; C2-C3-C4-O5 -64°; C3-C4-O5-C6 177°; C4-O5-C6-S7 1°; O5-C6-C8-N9 42°", "delta_e_kcal_per_mol": 0.46}
{"conformer": "5", "shape": "C1-C2-C3-C4 114°; C2-C3-C4-O5 177°; C3-C4-O5-C6 -86°; C4-O5-C6-S7 -1°; O5-C6-C8-N9 46°", "delta_e_kcal_per_mol": 0.57}

**COc1cc([C@H](Cl)O[C@H](CO)c2sc(Cl)cc2C#N)ncn1**

{"conformer": "1", "shape": "C1-O2-C3-C4 178°; C4-C5-C6-Cl7 87°; C5-C6-O8-C9 -87°; C6-O8-C9-C10 -166°; O8-C9-C10-O11 -60°", "delta_e_kcal_per_mol": 0.00}
{"conformer": "2", "shape": "C1-O2-C3-C4 180°; C4-C5-C6-Cl7 90°; C5-C6-O8-C9 -169°; C6-O8-C9-C10 -165°; O8-C9-C10-O11 -176°", "delta_e_kcal_per_mol": 0.28}
{"conformer": "3", "shape": "C1-O2-C3-C4 180°; C4-C5-C6-Cl7 -105°; C5-C6-O8-C9 -171°; C6-O8-C9-C10 -174°; O8-C9-C10-O11 -58°", "delta_e_kcal_per_mol": 0.56}
{"conformer": "4", "shape": "C1-O2-C3-C4 177°; C4-C5-C6-Cl7 86°; C5-C6-O8-C9 -88°; C6-O8-C9-C10 -166°; O8-C9-C10-O11 -178°", "delta_e_kcal_per_mol": 2.96}
{"conformer": "5", "shape": "C1-O2-C3-C4 180°; C4-C5-C6-Cl7 -99°; C5-C6-O8-C9 77°; C6-O8-C9-C10 -140°; O8-C9-C10-O11 -60°", "delta_e_kcal_per_mol": 3.23}